Conformers (computed, gas phase, atoms numbered as in the SMILES, hydrogens last, machine-learned potential, ±0.1 kcal/mol):

CO[C@@H]1CC[C@H]1[S@](C)=O:

conformer: shape | ΔE (kcal/mol)
1: C1-O2-C3-C4 -75°; C5-C6-S7-C8 169° | 0.00
2: C1-O2-C3-C4 -179°; C5-C6-S7-C8 -71° | 0.93
3: C1-O2-C3-C4 48°; C5-C6-S7-C8 167° | 2.18

CO[C@@H]1CC[C@H]1[Si](C)(C)C:

1: C1-O2-C3-C4 -74°; C5-C6-Si7-C8 53° | 0.00
2: C1-O2-C3-C4 175°; C5-C6-Si7-C8 -177° | 0.32
3: C1-O2-C3-C4 64°; C5-C6-Si7-C8 54° | 1.71

CO[C@@H]1CC[C@@H]1c1ccc(C)cc1:

1: C1-O2-C3-C4 -171°; C5-C6-C7-C8 140° | 0.00
2: C1-O2-C3-C4 178°; C5-C6-C7-C8 131° | 0.05
3: C1-O2-C3-C4 -81°; C5-C6-C7-C8 136° | 1.05
4: C1-O2-C3-C4 -70°; C5-C6-C7-C8 -10° | 1.12
5: C1-O2-C3-C4 -81°; C5-C6-C7-C8 -157° | 1.50

CO[C@@H]1CC[C@H]1c1ccc(C)cc1:

1: C1-O2-C3-C4 177°; C5-C6-C7-C8 53° | 0.00
2: C1-O2-C3-C4 -73°; C5-C6-C7-C8 149° | 0.45
3: C1-O2-C3-C4 63°; C5-C6-C7-C8 142° | 2.27
4: C1-O2-C3-C4 177°; C5-C6-C7-C8 31° | 2.97
5: C1-O2-C3-C4 -80°; C5-C6-C7-C8 19° | 3.51

methoxymethylcyclobutane (COCC1CCC1):

1: C1-O2-C3-C4 -180°; O2-C3-C4-C5 53° | 0.00
2: C1-O2-C3-C4 -179°; O2-C3-C4-C5 69° | 0.20
3: C1-O2-C3-C4 180°; O2-C3-C4-C5 -51° | 0.72
4: C1-O2-C3-C4 75°; O2-C3-C4-C5 169° | 1.32
5: C1-O2-C3-C4 71°; O2-C3-C4-C5 174° | 1.43

COC[C@@H]1CC[C@H]1C=O:

1: C1-O2-C3-C4 180°; O2-C3-C4-C5 54°; C6-C7-C8-O9 110° | 0.00
2: C1-O2-C3-C4 -179°; O2-C3-C4-C5 168°; C6-C7-C8-O9 -3° | 0.17
3: C1-O2-C3-C4 73°; O2-C3-C4-C5 162°; C6-C7-C8-O9 46° | 1.54